Calculated forces (±0.9 kJ/mol/Å), one bond to hydrogen stretched or pressed. Atoms in the order of the SMILES, hydrogens last

| molecule | bond | relaxed length (Å) | length (Å) | force on H, away from its neighbour (kJ/mol/Å) | energy above the relaxed shape (kJ/mol) |
| --- | --- | --- | --- | --- | --- |
| c1ccc(C[C@@H]2N[C@H]2C2CCC2)cc1 | C11–H26 | 1.087 | 1.000 | 362.7 | 14.6 |
| C#C[C@@H](CO)CCCO | O9–H21 | 0.965 | 0.887 | 483.4 | 17.0 |